# Electron affinities of radicals (calculated, isolated molecules, 298.15 K, from a machine-learned potential, ±0.02 eV)

radical: anion, electron affinity (eV)
- C=C(CC)COC=C[S]: C=C(CC)COC=C[S-], 1.962